Computed bond dissociation enthalpy by substituent (isolated molecules, 298.15 K, from a machine-learned potential, ±0.5 kcal/mol):

{"substituent": "benzyl", "molecule": "CNS(=O)(=O)CCc1ccccc1", "product": "[CH2]NS(=O)(=O)CCc1ccccc1 + [H]", "bond_dissociation_enthalpy_kcal_per_mol": 93.3}
{"substituent": "trifluoromethyl", "molecule": "CNS(=O)(=O)CC(F)(F)F", "product": "[CH2]NS(=O)(=O)CC(F)(F)F + [H]", "bond_dissociation_enthalpy_kcal_per_mol": 95.0}
{"substituent": "aminomethyl", "molecule": "CNS(=O)(=O)CCN", "product": "[CH2]NS(=O)(=O)CCN + [H]", "bond_dissociation_enthalpy_kcal_per_mol": 95.0}
{"substituent": "vinyl", "molecule": "C=CCS(=O)(=O)NC", "product": "[CH2]NS(=O)(=O)CC=C + [H]", "bond_dissociation_enthalpy_kcal_per_mol": 95.2}
{"substituent": "dimethylamino", "molecule": "CNS(=O)(=O)CN(C)C", "product": "[CH2]NS(=O)(=O)CN(C)C + [H]", "bond_dissociation_enthalpy_kcal_per_mol": 95.2}
{"substituent": "amino", "molecule": "CNS(=O)(=O)CN", "product": "[CH2]NS(=O)(=O)CN + [H]", "bond_dissociation_enthalpy_kcal_per_mol": 95.3}
{"substituent": "tert-butyl", "molecule": "CNS(=O)(=O)CC(C)(C)C", "product": "[CH2]NS(=O)(=O)CC(C)(C)C + [H]", "bond_dissociation_enthalpy_kcal_per_mol": 95.3}
{"substituent": "ethyl", "molecule": "CCCS(=O)(=O)NC", "product": "[CH2]NS(=O)(=O)CCC + [H]", "bond_dissociation_enthalpy_kcal_per_mol": 95.3}
{"substituent": "methyl", "molecule": "CCS(=O)(=O)NC", "product": "[CH2]NS(=O)(=O)CC + [H]", "bond_dissociation_enthalpy_kcal_per_mol": 95.4}
{"substituent": "isopropyl", "molecule": "CNS(=O)(=O)CC(C)C", "product": "[CH2]NS(=O)(=O)CC(C)C + [H]", "bond_dissociation_enthalpy_kcal_per_mol": 95.4}
{"substituent": "H", "molecule": "CNS(C)(=O)=O", "product": "[CH2]NS(C)(=O)=O + [H]", "bond_dissociation_enthalpy_kcal_per_mol": 95.5}
{"substituent": "acetoxy", "molecule": "CNS(=O)(=O)COC(C)=O", "product": "[CH2]NS(=O)(=O)COC(C)=O + [H]", "bond_dissociation_enthalpy_kcal_per_mol": 95.5}
{"substituent": "methylthio", "molecule": "CNS(=O)(=O)CSC", "product": "[CH2]NS(=O)(=O)CSC + [H]", "bond_dissociation_enthalpy_kcal_per_mol": 95.5}
{"substituent": "mercapto", "molecule": "CNS(=O)(=O)CS", "product": "[CH2]NS(=O)(=O)CS + [H]", "bond_dissociation_enthalpy_kcal_per_mol": 95.6}
{"substituent": "methoxy", "molecule": "CNS(=O)(=O)COC", "product": "[CH2]NS(=O)(=O)COC + [H]", "bond_dissociation_enthalpy_kcal_per_mol": 95.6}
{"substituent": "hydroxy", "molecule": "CNS(=O)(=O)CO", "product": "[CH2]NS(=O)(=O)CO + [H]", "bond_dissociation_enthalpy_kcal_per_mol": 95.7}
{"substituent": "fluoro", "molecule": "CNS(=O)(=O)CF", "product": "[CH2]NS(=O)(=O)CF + [H]", "bond_dissociation_enthalpy_kcal_per_mol": 95.7}
{"substituent": "methoxycarbonyl", "molecule": "CNS(=O)(=O)CC(=O)OC", "product": "[CH2]NS(=O)(=O)CC(=O)OC + [H]", "bond_dissociation_enthalpy_kcal_per_mol": 95.9}
{"substituent": "carboxy", "molecule": "CNS(=O)(=O)CC(=O)O", "product": "[CH2]NS(=O)(=O)CC(=O)O + [H]", "bond_dissociation_enthalpy_kcal_per_mol": 95.9}
{"substituent": "chloro", "molecule": "CNS(=O)(=O)CCl", "product": "[CH2]NS(=O)(=O)CCl + [H]", "bond_dissociation_enthalpy_kcal_per_mol": 95.9}
{"substituent": "bromo", "molecule": "CNS(=O)(=O)CBr", "product": "[CH2]NS(=O)(=O)CBr + [H]", "bond_dissociation_enthalpy_kcal_per_mol": 96.0}
{"substituent": "cyano", "molecule": "CNS(=O)(=O)CC#N", "product": "[CH2]NS(=O)(=O)CC#N + [H]", "bond_dissociation_enthalpy_kcal_per_mol": 96.1}
{"substituent": "cyclopropyl", "molecule": "CNS(=O)(=O)CC1CC1", "product": "[CH2]NS(=O)(=O)CC1CC1 + [H]", "bond_dissociation_enthalpy_kcal_per_mol": 96.1}
{"substituent": "hydroxymethyl", "molecule": "CNS(=O)(=O)CCO", "product": "[CH2]NS(=O)(=O)CCO + [H]", "bond_dissociation_enthalpy_kcal_per_mol": 96.1}
{"substituent": "nitro", "molecule": "CNS(=O)(=O)C[N+](=O)[O-]", "product": "[CH2]NS(=O)(=O)C[N+](=O)[O-] + [H]", "bond_dissociation_enthalpy_kcal_per_mol": 96.2}
{"substituent": "formyl", "molecule": "CNS(=O)(=O)CC=O", "product": "[CH2]NS(=O)(=O)CC=O + [H]", "bond_dissociation_enthalpy_kcal_per_mol": 96.2}
{"substituent": "methylsulfonyl", "molecule": "CNS(=O)(=O)CS(C)(=O)=O", "product": "[CH2]NS(=O)(=O)CS(C)(=O)=O + [H]", "bond_dissociation_enthalpy_kcal_per_mol": 96.2}
{"substituent": "carbamoyl", "molecule": "CNS(=O)(=O)CC(N)=O", "product": "[CH2]NS(=O)(=O)CC(N)=O + [H]", "bond_dissociation_enthalpy_kcal_per_mol": 96.3}
{"substituent": "acetyl", "molecule": "CNS(=O)(=O)CC(C)=O", "product": "[CH2]NS(=O)(=O)CC(C)=O + [H]", "bond_dissociation_enthalpy_kcal_per_mol": 96.3}
{"substituent": "acetamido", "molecule": "CNS(=O)(=O)CNC(C)=O", "product": "[CH2]NS(=O)(=O)CNC(C)=O + [H]", "bond_dissociation_enthalpy_kcal_per_mol": 96.4}
{"substituent": "phenyl", "molecule": "CNS(=O)(=O)Cc1ccccc1", "product": "[CH2]NS(=O)(=O)Cc1ccccc1 + [H]", "bond_dissociation_enthalpy_kcal_per_mol": 96.7}
{"substituent": "ethynyl", "molecule": "C#CCS(=O)(=O)NC", "product": "C#CCS(=O)(=O)N[CH2] + [H]", "bond_dissociation_enthalpy_kcal_per_mol": 97.4}